Reaction enthalpies from bond strengths, computed (isolated molecules, 298.15 K, bond dissociation enthalpies in kJ/mol, ±3 kJ/mol):

CC(=O)OCOc1cccc(S(C)(=O)=O)c1 + Cl (hydrogen chloride) -> CS(=O)(=O)c1cccc(Cl)c1 + CC(=O)OCO: ΔH -1.5 kJ/mol
  broken: C-O in CC(=O)OCOc1cccc(S(C)(=O)=O)c1 420.1, Cl-H in Cl (hydrogen chloride) 431.1
  formed: C-Cl in CS(=O)(=O)c1cccc(Cl)c1 403.1, O-H in CC(=O)OCO 449.6